Heats of reaction, computed (gas phase, 298.15 K, ±0.6 kcal/mol)

{"reaction": "CCN1CCC(Cc2ccccc2)C1 + ClCl ⇌ CCN1CCC(Cc2ccccc2Cl)C1 + Cl", "type": "chlorination of the aromatic ring", "heat_of_reaction_kcal_per_mol": -29.8}
{"reaction": "CCN1CCC(Cc2ccccc2)C1 + ClCl ⇌ CCN1CC(Cc2ccccc2)CC1Cl + Cl", "type": "chlorination of a saturated carbon", "heat_of_reaction_kcal_per_mol": -37.5}
{"reaction": "CCN1CCC(Cc2ccccc2)C1 + ClCl ⇌ CCN1CCC(Cc2cccc(Cl)c2)C1 + Cl", "type": "chlorination of the aromatic ring", "heat_of_reaction_kcal_per_mol": -29.9}
{"reaction": "CCN1CCC(Cc2ccccc2)C1 + C ⇌ CCN1CCC(C)C1 + Cc1ccccc1", "type": "exchange of groups with methane", "heat_of_reaction_kcal_per_mol": 3.7}
{"reaction": "CCN1CCC(Cl)C1 + ClCl ⇌ ClCCN1CCC(Cl)C1 + Cl", "type": "chlorination of a saturated carbon", "heat_of_reaction_kcal_per_mol": -27.7}
{"reaction": "CCN1CCC(Cl)C1 ⇌ CCN1C=CCC1 + Cl", "type": "loss of hydrogen chloride", "heat_of_reaction_kcal_per_mol": 10.8}
{"reaction": "CCN1CCC(Cl)C1 ⇌ CCN1CC=CC1 + Cl", "type": "loss of hydrogen chloride", "heat_of_reaction_kcal_per_mol": 15.3}
{"reaction": "CCN1CCC(Cl)C1 + ClCl ⇌ CCN1CC(Cl)CC1Cl + Cl", "type": "chlorination of a saturated carbon", "heat_of_reaction_kcal_per_mol": -36.5}
{"reaction": "CCN1CCC(N(C)C)C1 + ClCl ⇌ CCN1CCC(Cl)(N(C)C)C1 + Cl", "type": "chlorination of a saturated carbon", "heat_of_reaction_kcal_per_mol": -36.2}
{"reaction": "CCN1CCC(N(C)C)C1 + C ⇌ CC + CN1CCC(N(C)C)C1", "type": "exchange of groups with methane", "heat_of_reaction_kcal_per_mol": 4.0}
{"reaction": "CCN1CCC(N(C)C)C1 + ClCl ⇌ CCN1CCC(N(C)CCl)C1 + Cl", "type": "chlorination of a saturated carbon", "heat_of_reaction_kcal_per_mol": -34.4}
{"reaction": "CCN1CCC(N)C1 + ClCl ⇌ CCN1CC(N)C(Cl)C1 + Cl", "type": "chlorination of a saturated carbon", "heat_of_reaction_kcal_per_mol": -30.4}
{"reaction": "CCN1CCC(N)C1 + C ⇌ CC + CN1CCC(N)C1", "type": "exchange of groups with methane", "heat_of_reaction_kcal_per_mol": 4.0}
{"reaction": "CCN1CCC(N)C1 + ClCl ⇌ CCN1CCC(N)(Cl)C1 + Cl", "type": "chlorination of a saturated carbon", "heat_of_reaction_kcal_per_mol": -34.7}
{"reaction": "CCN1CCC(S)C1 + ClCl ⇌ CCN1CCC(S)C1Cl + Cl", "type": "chlorination of a saturated carbon", "heat_of_reaction_kcal_per_mol": -37.3}
{"reaction": "CCN1CCC(S)C1 + C ⇌ CC + CN1CCC(S)C1", "type": "exchange of groups with methane", "heat_of_reaction_kcal_per_mol": 4.1}
{"reaction": "CCN1CCC(S)C1 + ClCl ⇌ CC(Cl)N1CCC(S)C1 + Cl", "type": "chlorination of a saturated carbon", "heat_of_reaction_kcal_per_mol": -36.4}
{"reaction": "CCN1CCC(SC)C1 + C ⇌ CC + CSC1CCN(C)C1", "type": "exchange of groups with methane", "heat_of_reaction_kcal_per_mol": 4.0}
{"reaction": "CCN1CCC(SC)C1 + ClCl ⇌ CCN1CC(SC)CC1Cl + Cl", "type": "chlorination of a saturated carbon", "heat_of_reaction_kcal_per_mol": -36.9}
{"reaction": "CCN1CCC(SC)C1 + OO ⇌ CCN1CCC(S(C)=O)C1 + O", "type": "oxidation of the sulfur atom with hydrogen peroxide", "heat_of_reaction_kcal_per_mol": -53.2}
{"reaction": "CCN1CCC(SC)C1 + ClCl ⇌ CCN1CC(Cl)C(SC)C1 + Cl", "type": "chlorination of a saturated carbon", "heat_of_reaction_kcal_per_mol": -29.8}
{"reaction": "CCN1CCCC1 + C ⇌ CC + CN1CCCC1", "type": "exchange of groups with methane", "heat_of_reaction_kcal_per_mol": 3.9}
{"reaction": "CCN1CCCC1 + ClCl ⇌ CCN1CCCC1Cl + Cl", "type": "chlorination of a saturated carbon", "heat_of_reaction_kcal_per_mol": -37.4}
{"reaction": "CCN1CCCC1 + ClCl ⇌ CCN1CCC(Cl)C1 + Cl", "type": "chlorination of a saturated carbon", "heat_of_reaction_kcal_per_mol": -30.5}
{"reaction": "CN(C)C1CCN(Br)C1 + ClCl ⇌ CN(C)C1CC(Cl)N(Br)C1 + Cl", "type": "chlorination of a saturated carbon", "heat_of_reaction_kcal_per_mol": -32.1}
{"reaction": "CN(C)C1CCN(Br)C1 + ClCl ⇌ CN(C)C1CCN(Br)C1Cl + Cl", "type": "chlorination of a saturated carbon", "heat_of_reaction_kcal_per_mol": -32.4}